**Calculated geometry and vibrations (gas phase, Å, at the energy minimum)**

C#CCC[C@@](N)(O)C1CCC1, C9H15NO

26
C9H15NO
C -0.356 -0.585 -1.109
H -0.448 1.605 1.390
N -0.839 0.994 0.684
C -1.306 0.013 -2.171
H 1.613 1.660 -0.025
C 0.219 0.289 -0.007
O 1.121 1.164 -0.688
H 0.484 -1.065 -1.613
H 0.445 0.277 2.889
C 2.145 1.271 2.190
H 3.360 3.174 1.966
H -1.317 1.596 0.025
C 2.785 2.286 2.065
H 1.914 -0.669 2.916
H 1.863 -0.972 0.488
H -1.130 -2.645 -0.568
H -2.086 -1.263 0.021
C -1.446 -1.626 -0.782
C -2.062 -1.335 -2.169
C 0.968 -0.604 0.988
C 1.349 0.049 2.321
H 0.335 -1.461 1.220
H -0.865 0.361 -3.101
H -1.666 -2.008 -2.927
H -3.146 -1.309 -2.246
H -1.932 0.803 -1.758

Harmonic vibrations (cm^-1): 46, 66, 109, 135, 162, 189, 265, 303, 321, 330, 364, 383, 430, 438, 503, 531, 569, 648, 658, 663, 745, 786, 818, 858, 886, 913, 926, 939, 965, 970, 990, 1042, 1071, 1074, 1103, 1149, 1192, 1205, 1246, 1250, 1260, 1263, 1265, 1274, 1290, 1299, 1350, 1375, 1390, 1465, 1479, 1483, 1491, 1494, 1520, 1673, 2167, 3052, 3057, 3063, 3063, 3068, 3070, 3092, 3112, 3116, 3127, 3138, 3458, 3504, 3582, 3783
Zero-point energy: 143.1 kcal/mol
Entropy at 298.15 K (vibrations below 60 cm^-1 counted as 60): 441.9 J/(mol K)
Rotational constants (GHz): 2.691, 0.615, 0.566

CN(C)c1ccc(Cc2ncnc(C(=O)N3CCCCCC3)n2)o1, C17H23N5O2

47
C17H23N5O2
O -2.019 -3.419 -0.449
H 0.257 3.976 0.741
H -3.492 -2.230 -2.048
H 0.378 -1.123 -2.375
C 1.687 1.813 1.537
C -2.959 -1.295 -1.887
C -0.436 0.610 -1.385
H -0.836 2.739 3.450
H 2.517 -1.813 2.391
H -1.919 -0.113 0.627
N 2.820 -3.390 -0.218
H -3.183 1.093 0.616
C -2.597 0.437 -0.030
H -2.335 1.534 -1.888
H -4.448 -0.022 -1.048
C -0.399 2.080 2.702
C 0.759 3.976 1.719
H 2.632 -4.875 -1.634
N -1.544 -1.600 -1.724
H 0.186 4.594 2.406
C 2.678 -0.110 1.156
C 2.547 2.031 0.501
H -0.237 1.104 3.148
H 3.932 -1.823 1.340
H 3.952 0.553 -0.466
H 2.707 2.956 -0.020
N 0.853 -2.136 0.175
C -3.560 -0.550 -0.694
H -1.103 1.975 1.869
N 0.873 2.645 2.277
H -1.509 2.230 -0.516
O 1.744 0.520 1.943
H -3.891 -1.274 0.049
H 0.197 1.316 -1.928
C 2.113 -4.083 -1.110
H 1.748 4.412 1.603
H -3.040 -0.694 -2.792
C 3.197 0.771 0.270
C 0.261 -2.901 -0.737
N 0.837 -3.890 -1.424
C -1.212 -2.662 -0.964
H -0.935 -0.361 -3.248
C 2.877 -1.566 1.391
C -1.754 1.280 -0.995
H 0.103 0.338 -0.475
C -0.588 -0.635 -2.250
C 2.141 -2.418 0.395

Harmonic vibrations (cm^-1): 19, 30, 37, 42, 57, 66, 71, 80, 134, 136, 149, 170, 182, 194, 211, 235, 250, 273, 292, 303, 309, 335, 344, 359, 373, 386, 391, 433, 459, 504, 522, 574, 589, 610, 642, 659, 679, 696, 738, 749, 754, 760, 784, 790, 835, 852, 875, 878, 891, 920, 925, 936, 958, 988, 998, 1008, 1013, 1018, 1029, 1037, 1041, 1068, 1084, 1127, 1130, 1132, 1139, 1176, 1183, 1195, 1213, 1217, 1229, 1236, 1250, 1270, 1274, 1282, 1304, 1309, 1317, 1339, 1357, 1364, 1372, 1382, 1389, 1396, 1403, 1414, 1414, 1420, 1447, 1453, 1461, 1470, 1479, 1481, 1491, 1496, 1497, 1502, 1504, 1507, 1511, 1520, 1535, 1583, 1606, 1633, 1656, 1721, 2970, 2998, 3014, 3028, 3034, 3038, 3039, 3061, 3063, 3064, 3073, 3086, 3091, 3096, 3102, 3103, 3122, 3131, 3138, 3163, 3190, 3250, 3276
Zero-point energy: 248.2 kcal/mol
Entropy at 298.15 K (vibrations below 60 cm^-1 counted as 60): 654.2 J/(mol K)
Rotational constants (GHz): 0.305, 0.223, 0.149